# Conformers, calculated (gas phase, atoms numbered as in the SMILES, hydrogens last, ±0.004 eV)

## CCC(O)(O)[C@H]1CO1

conformer	shape	relative energy (eV)
1	C1-C2-C3-O4 -62°; C2-C3-O4-H14 -164°; C2-C3-O5-H15 -69°; C2-C3-C6-C7 82°; hydrogen bond O4-H···O8 2.15 Å	0.000
2	C1-C2-C3-O4 180°; C2-C3-O4-H14 -64°; C2-C3-O5-H15 -169°; C2-C3-C6-C7 87°; hydrogen bond O5-H···O8 2.18 Å	0.006
3	C1-C2-C3-O4 -59°; C2-C3-O4-H14 -69°; C2-C3-O5-H15 -164°; C2-C3-C6-C7 80°; hydrogen bond O5-H···O8 2.13 Å	0.008
4	C1-C2-C3-O4 59°; C2-C3-O4-H14 -166°; C2-C3-O5-H15 178°; C2-C3-C6-C7 94°; hydrogen bond O4-H···O8 2.18 Å	0.039

## CCC(O)(O)CC(C)(C)C

conformer	shape	relative energy (eV)
1	C1-C2-C3-O4 -63°; C2-C3-O4-H16 178°; C2-C3-O5-H17 56°; C2-C3-C6-C7 165°; C3-C6-C7-C8 46°	0.000
2	C1-C2-C3-O4 57°; C2-C3-O4-H16 178°; C2-C3-O5-H17 58°; C2-C3-C6-C7 167°; C3-C6-C7-C8 164°	0.000
3	C1-C2-C3-O4 171°; C2-C3-O4-H16 176°; C2-C3-O5-H17 58°; C2-C3-C6-C7 167°; C3-C6-C7-C8 45°	0.014
4	C1-C2-C3-O4 -59°; C2-C3-O4-H16 -177°; C2-C3-O5-H17 55°; C2-C3-C6-C7 57°; C3-C6-C7-C8 -77°	0.030
5	C1-C2-C3-O4 55°; C2-C3-O4-H16 179°; C2-C3-O5-H17 59°; C2-C3-C6-C7 55°; C3-C6-C7-C8 165°	0.047